Computed vibrations (gas phase, harmonic)

CN(C)[C@H]1CC[C@@H](S(N)(=O)=O)[C@H]2CCCC[C@H]21, C12H24N2O2S:

Frequencies (harmonic, cm-1): 57, 68, 80, 98, 122, 148, 164, 182, 202, 216, 225, 238, 254, 263, 285, 297, 340, 369, 379, 418, 437, 447, 466, 476, 525, 528, 548, 606, 618, 654, 668, 749, 781, 818, 831, 865, 883, 897, 916, 932, 966, 983, 1003, 1016, 1043, 1052, 1067, 1080, 1093, 1097, 1110, 1117, 1137, 1140, 1160, 1169, 1174, 1185, 1187, 1240, 1244, 1272, 1277, 1283, 1294, 1300, 1315, 1328, 1335, 1348, 1354, 1356, 1372, 1376, 1381, 1387, 1399, 1404, 1408, 1413, 1441, 1473, 1490, 1494, 1496, 1499, 1503, 1509, 1512, 1516, 1523, 1526, 1593, 2870, 2927, 2937, 3025, 3035, 3038, 3047, 3049, 3050, 3055, 3062, 3070, 3073, 3089, 3091, 3091, 3095, 3101, 3106, 3117, 3133, 3142, 3533, 3644
Zero-point energy: 962.2 kJ/mol
Entropy at 298.15 K (vibrations below 60 cm^-1 counted as 60): 546.6 J/(mol K)
Rotational constants (GHz): 0.656, 0.309, 0.241

CS(=O)(=O)c1cccc(C(=O)C[N+](=O)[O-])c1, C9H9NO5S:

Frequencies (harmonic, cm-1): 23, 34, 45, 56, 98, 109, 130, 183, 212, 234, 264, 294, 316, 352, 397, 418, 435, 454, 500, 532, 542, 556, 634, 657, 696, 702, 773, 784, 832, 837, 932, 946, 968, 978, 980, 986, 1013, 1019, 1080, 1106, 1133, 1184, 1189, 1209, 1300, 1317, 1333, 1349, 1355, 1384, 1404, 1449, 1460, 1462, 1468, 1516, 1612, 1626, 1646, 1759, 3057, 3108, 3164, 3172, 3183, 3196, 3199, 3210, 3218
Zero-point energy: 471.2 kJ/mol
Entropy at 298.15 K (vibrations below 60 cm^-1 counted as 60): 518.3 J/(mol K)
Rotational constants (GHz): 0.752, 0.349, 0.272